Calculated reaction enthalpies from bond strengths (gas phase, 298.15 K, bond dissociation enthalpies in kcal/mol, ±0.5 kcal/mol):

CC(CC=O)C(=O)O + ClCl -> CC(C(=O)O)C(Cl)C=O + Cl
Broken: C-H in CC(CC=O)C(=O)O 92.1, Cl-Cl in ClCl 57.8
Formed: C-Cl in CC(C(=O)O)C(Cl)C=O 73.2, H-Cl in Cl 103.0
ΔH = 149.9 - 176.2 = -26.3 kcal/mol